Conformers of C=C[C@@H](C[C@H](C=C)[N+](=O)[O-])c1ccc(Cl)cc1, calculated (isolated molecules, atoms numbered as in the SMILES, hydrogens last, ±0.1 kcal/mol):

conformer  shape                                                                                      relative energy (kcal/mol)
1          C1-C2-C3-C4 -4°; C2-C3-C4-C5 -175°; C3-C4-C5-C6 -180°; C4-C5-C6-C7 121°; C4-C5-N8-O9 59°   0.00
2          C1-C2-C3-C4 118°; C2-C3-C4-C5 -63°; C3-C4-C5-C6 -67°; C4-C5-C6-C7 121°; C4-C5-N8-O9 78°    1.43
3          C1-C2-C3-C4 125°; C2-C3-C4-C5 -62°; C3-C4-C5-C6 -66°; C4-C5-C6-C7 123°; C4-C5-N8-O9 70°    1.93
4          C1-C2-C3-C4 116°; C2-C3-C4-C5 -68°; C3-C4-C5-C6 -171°; C4-C5-C6-C7 122°; C4-C5-N8-O9 49°   2.18
5          C1-C2-C3-C4 -3°; C2-C3-C4-C5 -178°; C3-C4-C5-C6 -85°; C4-C5-C6-C7 133°; C4-C5-N8-O9 -119°  2.52